## Proton affinities of PCc1ccccc1 (calculated, isolated molecules, 298.15 K, ±1.9 kJ/mol)

ion formed       atom  proton affinity (kJ/mol)
[PH3+]Cc1ccccc1  P     872.6